**Electron affinities of radicals, calculated (isolated molecules, 298.15 K, ±0.02 eV)**

radical                  anion                     electron affinity (eV)
CC#CCC(=O)[CH]N          CC#CCC(=O)[CH-]N          1.179
CC(=O)CC[NH]             CC(=O)CC[NH-]             1.181
CC#CCC(=O)C[NH]          CC#CCC(=O)C[NH-]          1.343
CC(=O)CC(=O)CC[NH]       CC(=O)CC(=O)CC[NH-]       1.561
CC(=O)[CH]S              CC(=O)[CH-]S              1.697
CC(=O)[CH]C(C)C          CC(=O)[CH-]C(C)C          1.726
[CH2]C(=O)CC(C)C         [CH2-]C(=O)CC(C)C         1.883
CC(=O)[CH]CN             CC(=O)[CH-]CN             1.908
[CH2]C(=O)CCN            [CH2-]C(=O)CCN            1.980
CC(=O)[CH]Br             CC(=O)[CH-]Br             2.022
CC#C[CH]C(=O)CN          CC#C[CH-]C(=O)CN          2.024
CC(=O)[CH]OC(F)(F)F      CC(=O)[CH-]OC(F)(F)F      2.132
[CH2]C(=O)CCC(C)=O       [CH2-]C(=O)CCC(C)=O       2.133
CC(=O)[CH]CC(C)=O        CC(=O)[CH-]CC(C)=O        2.183
[CH2]C(=O)CS             [CH2-]C(=O)CS             2.246
[CH2]C(=O)CC(F)F         [CH2-]C(=O)CC(F)F         2.266
[CH2]C(=O)CBr            [CH2-]C(=O)CBr            2.267
CC(=O)CC(=O)[CH]CN       CC(=O)CC(=O)[CH-]CN       2.270
[CH2]C(=O)COC(F)(F)F     [CH2-]C(=O)COC(F)(F)F     2.329
[CH2]C(=O)CC(=O)CCN      [CH2-]C(=O)CC(=O)CCN      2.374
CC(=O)C[S]               CC(=O)C[S-]               2.473
[CH2]S(=O)(=O)CC(C)=O    [CH2-]S(=O)(=O)CC(C)=O    2.530
CC(=O)CC(=O)[CH]CO       CC(=O)CC(=O)[CH-]CO       2.536
[CH2]C(=O)C[N+](=O)[O-]  [CH2-]C(=O)C[N+](=O)[O-]  2.543
[CH2]C(=O)CS(C)(=O)=O    [CH2-]C(=O)CS(C)(=O)=O    2.558
[CH2]C(=O)CC(=O)CCO      [CH2-]C(=O)CC(=O)CCO      2.640
CC(=O)CC(=O)CC[O]        CC(=O)CC(=O)CC[O-]        2.749
CC(=O)[CH]C(=O)CCN       CC(=O)[CH-]C(=O)CCN       2.909
CC(=O)[CH]C(=O)CCO       CC(=O)[CH-]C(=O)CCO       3.121
CC(=O)[CH]S(C)(=O)=O     CC(=O)[CH-]S(C)(=O)=O     3.126